## Calculated enthalpies of homolysis (isolated molecules, 298.15 K, machine-learned potential, ±0.02 eV)

### C=CCC(=NO)N(C)C

bond: radicals formed | enthalpy of homolysis (eV)
C-H: [CH]=CCC(=NO)N(C)C + [H] (hydrogen atom) | 4.814
C-H: C=[C]CC(=NO)N(C)C + [H] (hydrogen atom) | 4.692
C-N: C=CC[C]=NO + C[N]C | 3.980
C-H: [CH2]N(C)C(CC=C)=NO + [H] (hydrogen atom) | 3.969
C-C: [CH]=C (vinyl radical) + [CH2]C(=NO)N(C)C | 3.945
O-H: C=CCC(=N[O])N(C)C + [H] (hydrogen atom) | 3.751
C-H: C=C[CH]C(=NO)N(C)C + [H] (hydrogen atom) | 3.722
C-C: [CH2]C=C (allyl radical) + CN(C)[C]=NO | 3.505
C-N: C=CCC([N]C)=NO + [CH3] (methyl radical) | 3.067
N-O: C=CCC(=[N])N(C)C + [OH] (hydroxyl radical) | 2.711

### C=CCC(=NO)OC(C)=O

C-H: [CH]=CCC(=NO)OC(C)=O + [H] (hydrogen atom) | 4.854
C-H: C=[C]CC(=NO)OC(C)=O + [H] (hydrogen atom) | 4.738
C-H: [CH2]C(=O)OC(CC=C)=NO + [H] (hydrogen atom) | 4.284
C-C: C=CCC(=NO)O[C]=O + [CH3] (methyl radical) | 4.131
C-O: C=CC[C]=NO + CC([O])=O | 4.122
C-C: [CH]=C (vinyl radical) + [CH2]C(=NO)OC(C)=O | 3.847
C-C: [CH2]C=C (allyl radical) + CC(=O)O[C]=NO | 3.828
O-H: C=CCC(=N[O])OC(C)=O + [H] (hydrogen atom) | 3.807
C-H: C=C[CH]C(=NO)OC(C)=O + [H] (hydrogen atom) | 3.401
C-O: C=CCC([O])=NO + C[C]=O (acetyl radical) | 2.865
N-O: C=CCC(=[N])OC(C)=O + [OH] (hydroxyl radical) | 2.803

### C=CCC(=NO)Oc1ccccc1

C-H: C=CCC(=NO)Oc1[c]cccc1 + [H] (hydrogen atom) | 4.962
C-H: C=CCC(=NO)Oc1cc[c]cc1 + [H] (hydrogen atom) | 4.913
C-H: C=CCC(=NO)Oc1c[c]ccc1 + [H] (hydrogen atom) | 4.892
C-H: [CH]=CCC(=NO)Oc1ccccc1 + [H] (hydrogen atom) | 4.833
C-H: C=[C]CC(=NO)Oc1ccccc1 + [H] (hydrogen atom) | 4.715
C-C: [CH]=C (vinyl radical) + [CH2]C(=NO)Oc1ccccc1 | 3.862
O-H: C=CCC(=N[O])Oc1ccccc1 + [H] (hydrogen atom) | 3.816
C-C: [CH2]C=C (allyl radical) + ON=[C]Oc1ccccc1 | 3.697
C-H: C=C[CH]C(=NO)Oc1ccccc1 + [H] (hydrogen atom) | 3.443
C-O: C=CC[C]=NO + [O]c1ccccc1 (phenoxy radical) | 3.278
C-O: C=CCC([O])=NO + [c]1ccccc1 (phenyl radical) | 3.048
N-O: C=CCC(=[N])Oc1ccccc1 + [OH] (hydroxyl radical) | 2.693